Computed bond dissociation enthalpy by substituent (gas phase, 298.15 K, ±0.5 kcal/mol):

substituent: molecule | product | bond dissociation enthalpy (kcal/mol)
carboxymethyl: COC(=O)COCOCCC(=O)O | COC(=O)CO[CH]OCCC(=O)O + [H] | 97.2
H: COCOCC(=O)OC | CO[CH]OCC(=O)OC + [H] | 97.8
methylsulfinyl: COC(=O)COCOCS(C)=O | COC(=O)CO[CH]OCS(C)=O + [H] | 97.8
benzyl: COC(=O)COCOCCc1ccccc1 | COC(=O)CO[CH]OCCc1ccccc1 + [H] | 99.8
trifluoromethyl: COC(=O)COCOCC(F)(F)F | COC(=O)CO[CH]OCC(F)(F)F + [H] | 100.3

H: C=CCCCC | [CH2]CC=C + [CH2]C | 88.7
propargyl: C#CCCCCCC=C | C#CCC[CH2] + [CH2]CC=C | 89.3
carbamoyl: C=CCCCCC(N)=O | [CH2]CC=C + [CH2]CC(N)=O | 89.7
cyanomethyl: C=CCCCCCC#N | [CH2]CC=C + [CH2]CCC#N | 89.7
acetamido: C=CCCCCNC(C)=O | [CH2]CC=C + [CH2]CNC(C)=O | 90.0

ethyl: CCCN(C)C(=O)CS(C)(=O)=O | CCCN(C)C(=O)[CH]S(C)(=O)=O + [H] | 101.2
carbamoyl: CN(CC(N)=O)C(=O)CS(C)(=O)=O | CN(CC(N)=O)C(=O)[CH]S(C)(=O)=O + [H] | 101.5
tert-butyl: CN(CC(C)(C)C)C(=O)CS(C)(=O)=O | CN(CC(C)(C)C)C(=O)[CH]S(C)(=O)=O + [H] | 101.7
fluoro: CN(CF)C(=O)CS(C)(=O)=O | CN(CF)C(=O)[CH]S(C)(=O)=O + [H] | 101.8
trifluoromethyl: CN(CC(F)(F)F)C(=O)CS(C)(=O)=O | CN(CC(F)(F)F)C(=O)[CH]S(C)(=O)=O + [H] | 102.2